# Reaction energies (calculated, gas phase, 298.15 K, ±3 kJ/mol)

reaction,heat of reaction (kJ/mol),Gibbs energy of reaction (kJ/mol)
C#CCCCCCS(C)(=O)=O + methane (C) → C#CCCCCC + dimethyl sulfone (CS(C)(=O)=O),15,6
C#CCCCCCS(C)(=O)=O + chlorine (ClCl) → C#CCCCCCS(=O)(=O)CCl + hydrogen chloride (Cl),-98,-94